Electron affinities of radicals (calculated, isolated molecules, 298.15 K, ±0.5 kcal/mol)

{"radical": "C1CC2[N]COC2N1", "anion": "C1CC2[N-]COC2N1", "electron_affinity_kcal_per_mol": 27.8}